House of single atoms of Ca and F, Ca9F6, computed:

Start (Å):
Ca (-4.89, -0.05, 0.06); Ca (-2.63, -0.15, 0.06); Ca (-0.34, 0.04, -0.01); Ca (4.25, -0.04, 0.06); F (4.76, 1.60, -0.02); Ca (4.94, 3.97, 0.07); F (5.00, 6.24, 0.05); Ca (3.44, 8.00, -0.03); Ca (1.88, 9.70, -0.00); F (0.30, 11.25, -0.02); Ca (-1.29, 10.08, 0.12); F (-2.94, 8.41, 0.01); F (-4.69, 6.80, -0.11); F (-4.97, 4.61, -0.07); Ca (-4.91, 2.23, 0.02)

Relaxed: Ca9F6
Energy released: 26.7 eV, ±2%

Heated to 2200 K, 1.5 ps at each temperature: Ca7F5 and Ca2F

Snake of single atoms of H and N, H7N5:

Start (Å):
N -0.04 0.05 0.06
N 0.49 0.87 -0.08
N 1.41 1.39 0.10
H 2.14 0.77 0.06
H 2.71 -0.13 0.02
H 3.32 -0.97 -0.03
H 4.12 -1.37 0.06
H 4.76 -0.58 0.05
N 5.34 0.21 0.05
H 5.91 1.15 -0.04
N 6.87 1.30 0.07
H 7.42 0.36 -0.06

Relaxed: H4N2, HN3 and H2
Energy released: 17.2 eV, ±2%

Table of single atoms of C and H, C11H10:

Start (Å):
C (-1.37, -1.56, 0.00); H (-0.13, -1.49, -0.08); C (0.99, -1.52, 0.06); H (2.01, -1.48, -0.01); C (2.28, -0.75, 0.06); H (2.16, 0.50, -0.05); C (2.16, 1.47, 0.04); H (1.12, 1.42, -0.02); C (0.14, 1.60, -0.05); H (-0.99, 1.45, -0.00); C (-2.05, 1.45, 0.02); H (-2.24, 0.62, 0.04); C (-2.14, -0.35, -0.04); H (-2.20, -1.50, -1.27); C (-2.29, -1.40, -2.17); H (-2.36, 1.56, -1.05); C (-2.28, 1.52, -2.20); H (2.29, -1.66, -1.15); C (2.12, -1.39, -2.23); H (2.22, 1.50, -1.01); C (2.29, 1.54, -2.15)

Relaxed: C4H4, C3H3, C2H2 and C2H
Energy released: 5331 kJ/mol, ±2%

Relaxed positions (Å):
C -2.25 -1.07 0.47
H -0.00 -1.69 0.38
C 1.07 -1.81 0.34
H 1.62 -2.81 0.79
C 2.32 -1.86 0.24
H 3.37 0.49 0.23
C 3.14 1.45 -0.24
H 2.94 2.17 0.55
C 0.53 1.15 -1.04
H -1.64 1.08 -0.07
C -2.70 0.95 0.12
H -4.19 -0.31 1.19
C -3.18 -0.18 0.82
H -1.30 -0.79 -2.00
C -1.50 -0.80 -3.05
H -3.40 1.57 -0.42
C -1.70 -0.77 -4.24
H 1.33 0.78 -3.25
C 1.31 0.99 -2.19
H 4.00 1.76 -0.84
C 1.94 1.25 -1.05

Table of single atoms of Cl, Na and O, Na10Cl6O6:

Start (Å):
Cl -4.43 -2.92 -0.00
O -2.38 -2.86 0.06
O -0.20 -2.87 -0.22
Na 1.85 -2.89 -0.06
Cl 4.01 -2.95 0.03
Cl 4.30 -1.19 0.00
O 4.39 0.78 -0.04
O 4.31 2.98 0.06
Na 2.25 2.86 -0.05
Na 0.12 2.92 0.12
Na -1.85 2.80 -0.07
Na -3.96 2.84 -0.08
Na -4.31 1.13 -0.02
Na -4.36 -0.86 -0.01
Cl -4.35 -2.92 -2.05
O -4.31 -3.03 -4.38
Cl -4.30 2.93 -2.14
O -4.37 2.88 -4.25
Cl 4.41 -2.85 -2.23
Na 4.29 -2.83 -4.34
Na 4.41 2.87 -2.15
Na 4.39 2.89 -4.26

Relaxed: Na10Cl6O6
Energy released: 43.9 eV, ±2%

Relaxed positions (Å):
Cl -3.19 -2.30 -1.55
O 0.27 0.40 -1.11
O -0.01 1.46 -0.06
Na 1.46 -1.53 -0.79
Cl -0.04 -2.71 0.98
Cl 3.47 -0.31 -2.21
O 4.35 1.99 0.26
O 3.93 0.94 0.98
Na 2.16 1.51 -0.40
Na -0.95 2.57 1.45
Na -1.14 2.00 -1.93
Na -4.30 2.99 1.18
Na -1.56 -0.62 -0.07
Na -1.03 -3.58 -1.25
Cl 0.35 -3.33 -3.65
O 0.07 -1.99 -2.66
Cl -3.37 1.55 -0.66
O -4.03 0.21 -2.84
Cl -0.91 1.25 -4.43
Na -2.07 -0.96 -3.47
Na 5.38 0.18 -0.51
Na 1.04 -0.03 -3.35